Bond dissociation enthalpies (calculated, isolated molecules, 298.15 K, some bonds left out, ±0.02 eV)

CS(=O)C1COC(=O)C1[Si](C)(C)C

bond: radicals formed | bond dissociation enthalpy (eV)
- C-S: [CH3] (methyl radical) + C[Si](C)(C)C1C(=O)OCC1[S]=O | 2.403
- C-S: C[S]=O + C[Si](C)(C)C1[CH]COC1=O | 2.219
- C-Si: CS(=O)C1[CH]C(=O)OC1 + C[Si](C)C | 3.788
- C-Si: C[Si](C)C1C(=O)OCC1S(C)=O + [CH3] (methyl radical) | 4.074
- C-H: [CH2]S(=O)C1COC(=O)C1[Si](C)(C)C + [H] (hydrogen atom) | 4.390
- C-H: CS(=O)[C]1COC(=O)C1[Si](C)(C)C + [H] (hydrogen atom) | 4.175
- C-H: CS(=O)C1[CH]OC(=O)C1[Si](C)(C)C + [H] (hydrogen atom) | 4.086
- C-H: CS(=O)C1COC(=O)[C]1[Si](C)(C)C + [H] (hydrogen atom) | 3.901
- C-H: [CH2][Si](C)(C)C1C(=O)OCC1S(C)=O + [H] (hydrogen atom) | 4.392

Fc1ncco1

- C-F: [F] (fluorine atom) + [c]1ncco1 | 5.696
- C-H: Fc1n[c]co1 + [H] (hydrogen atom) | 5.192
- C-H: Fc1nc[c]o1 + [H] (hydrogen atom) | 5.305

C#Cc1coc(C=C)n1

- C-C: [C]#C + C=Cc1n[c]co1 | 6.280
- C-C: C#Cc1co[c]n1 + [CH]=C (vinyl radical) | 5.460
- C-H: [C]#Cc1coc(C=C)n1 + [H] (hydrogen atom) | 5.652
- C-H: C#Cc1[c]oc(C=C)n1 + [H] (hydrogen atom) | 5.285
- C-H: C#Cc1coc([C]=C)n1 + [H] (hydrogen atom) | 4.698
- C-H: [CH]=Cc1nc(C#C)co1 + [H] (hydrogen atom) | 4.891

O=CCOC(=O)C(O)O

- C-C: [CH]=O (formyl radical) + [CH2]OC(=O)C(O)O | 3.506
- C-O: [O]CC=O + O=[C]C(O)O | 4.365
- C-C: O=[C]OCC=O + O[CH]O | 3.974
- C-O: O=CCOC(=O)[CH]O + [OH] (hydroxyl radical) | 3.656
- C-H: O=[C]COC(=O)C(O)O + [H] (hydrogen atom) | 3.884
- C-H: O=C[CH]OC(=O)C(O)O + [H] (hydrogen atom) | 3.904
- C-H: O=CCOC(=O)[C](O)O + [H] (hydrogen atom) | 3.548
- O-H: [O]C(O)C(=O)OCC=O + [H] (hydrogen atom) | 4.641

NC1(NO)CCCCS1

- C-N: [NH2] (amino radical) + ON[C]1CCCCS1 | 3.528
- C-N: N[C]1CCCCS1 + [NH]O | 2.795
- N-O: [NH]C1(N)CCCCS1 + [OH] (hydroxyl radical) | 2.656
- N-H: [NH]C1(NO)CCCCS1 + [H] (hydrogen atom) | 4.335
- N-H: NC1([N]O)CCCCS1 + [H] (hydrogen atom) | 3.578
- O-H: NC1(N[O])CCCCS1 + [H] (hydrogen atom) | 3.272
- C-H: NC1(NO)[CH]CCCS1 + [H] (hydrogen atom) | 4.276
- C-H: NC1(NO)C[CH]CCS1 + [H] (hydrogen atom) | 4.246
- C-H: NC1(NO)CC[CH]CS1 + [H] (hydrogen atom) | 4.212
- C-H: NC1(NO)CCC[CH]S1 + [H] (hydrogen atom) | 4.088

Cc1ccc(C=NO)c(C(=O)C2OC2CC(=O)c2ncns2)c1

- C-C: [CH3] (methyl radical) + O=C(CC1OC1C(=O)c1c[c]ccc1C=NO)c1ncns1 | 4.538
- C-C: Cc1cc[c]c(C(=O)C2OC2CC(=O)c2ncns2)c1 + [CH]=NO | 4.797
- N-O: Cc1ccc(C=[N])c(C(=O)C2OC2CC(=O)c2ncns2)c1 + [OH] (hydroxyl radical) | 2.699
- C-C: Cc1c[c]c(C=NO)cc1 + O=[C]C1OC1CC(=O)c1ncns1 | 4.273
- C-C: Cc1ccc(C=NO)c([C]=O)c1 + O=C(CC1[CH]O1)c1ncns1 | 3.785
- C-C: Cc1ccc(C=NO)c(C(=O)C2[CH]O2)c1 + [CH2]C(=O)c1ncns1 | 3.948
- C-C: [CH2]C1OC1C(=O)c1cc(C)ccc1C=NO + O=[C]c1ncns1 | 3.787
- C-C: Cc1ccc(C=NO)c(C(=O)C2OC2C[C]=O)c1 + [c]1ncns1 | 4.200
- C-H: [CH2]c1ccc(C=NO)c(C(=O)C2OC2CC(=O)c2ncns2)c1 + [H] (hydrogen atom) | 3.884
- C-H: Cc1[c]cc(C=NO)c(C(=O)C2OC2CC(=O)c2ncns2)c1 + [H] (hydrogen atom) | 4.894
- C-H: Cc1c[c]c(C=NO)c(C(=O)C2OC2CC(=O)c2ncns2)c1 + [H] (hydrogen atom) | 4.919
- C-H: Cc1ccc([C]=NO)c(C(=O)C2OC2CC(=O)c2ncns2)c1 + [H] (hydrogen atom) | 4.383
- O-H: Cc1ccc(C=N[O])c(C(=O)C2OC2CC(=O)c2ncns2)c1 + [H] (hydrogen atom) | 3.616
- C-H: Cc1ccc(C=NO)c(C(=O)[C]2OC2CC(=O)c2ncns2)c1 + [H] (hydrogen atom) | 4.103
- C-H: Cc1ccc(C=NO)c(C(=O)C2O[C]2CC(=O)c2ncns2)c1 + [H] (hydrogen atom) | 4.444
- C-H: Cc1ccc(C=NO)c(C(=O)C2OC2[CH]C(=O)c2ncns2)c1 + [H] (hydrogen atom) | 3.983
- C-H: Cc1ccc(C=NO)c(C(=O)C2OC2CC(=O)c2n[c]ns2)c1 + [H] (hydrogen atom) | 4.966
- C-H: Cc1[c]c(C(=O)C2OC2CC(=O)c2ncns2)c(C=NO)cc1 + [H] (hydrogen atom) | 4.819

CC(=O)c1ccc(Br)s1

- C-C: [CH3] (methyl radical) + O=[C]c1ccc(Br)s1 | 3.699
- C-C: C[C]=O (acetyl radical) + Brc1cc[c]s1 | 4.513
- C-Br: CC(=O)c1cc[c]s1 + [Br] (bromine atom) | 3.612
- C-H: [CH2]C(=O)c1ccc(Br)s1 + [H] (hydrogen atom) | 4.195
- C-H: CC(=O)c1[c]cc(Br)s1 + [H] (hydrogen atom) | 4.989
- C-H: CC(=O)c1c[c]c(Br)s1 + [H] (hydrogen atom) | 5.069

FC(F)CSSCCc1ccccc1

- C-F: [F] (fluorine atom) + F[CH]CSSCCc1ccccc1 | 5.172
- C-C: F[CH]F + [CH2]SSCCc1ccccc1 | 3.884
- C-S: [CH2]C(F)F + [S]SCCc1ccccc1 | 2.630
- S-S: FC(F)C[S] + [S]CCc1ccccc1 | 2.919
- C-S: FC(F)CS[S] + [CH2]Cc1ccccc1 | 2.701
- C-C: [CH2]SSCC(F)F + [CH2]c1ccccc1 (benzyl radical) | 3.208
- C-C: [CH2]CSSCC(F)F + [c]1ccccc1 (phenyl radical) | 4.466
- C-H: F[C](F)CSSCCc1ccccc1 + [H] (hydrogen atom) | 4.389
- C-H: FC(F)[CH]SSCCc1ccccc1 + [H] (hydrogen atom) | 4.179
- C-H: FC(F)CSS[CH]Cc1ccccc1 + [H] (hydrogen atom) | 4.092
- C-H: FC(F)CSSC[CH]c1ccccc1 + [H] (hydrogen atom) | 3.815
- C-H: FC(F)CSSCCc1[c]cccc1 + [H] (hydrogen atom) | 4.879
- C-H: FC(F)CSSCCc1c[c]ccc1 + [H] (hydrogen atom) | 4.887
- C-H: FC(F)CSSCCc1cc[c]cc1 + [H] (hydrogen atom) | 4.910